# Calculated electron affinities of radicals (isolated molecules, 298.15 K, ±0.4 kcal/mol)

{"radical": "[CH2]C(=O)N(C)CS", "anion": "[CH2-]C(=O)N(C)CS", "electron_affinity_kcal_per_mol": 44.2}
{"radical": "CC(=O)N(C)C[S]", "anion": "CC(=O)N(C)C[S-]", "electron_affinity_kcal_per_mol": 59.6}